Enthalpies of isomers (computed, isolated molecules, 298.15 K, from a machine-learned potential, ±0.2 kcal/mol)

**C8H10N4O4S**

| isomer | relative enthalpy (kcal/mol) |
| --- | --- |
| O=[N+]([O-])[C@@H]1SCOC[C@@H]1[C@H](O)c1ncncn1 | 0.0 |
| O=[N+]([O-])[C@@H]1SCOC[C@@H]1[C@@H](O)c1ncncn1 | 0.2 |
| O=[N+]([O-])[C@@H]1SCOC[C@H]1[C@@H](O)c1ncncn1 | 1.4 |
| O=[N+]([O-])[C@@H]1SCOC[C@H]1[C@H](O)c1ncncn1 | 2.0 |

**C8H13NO2**

| isomer | relative enthalpy (kcal/mol) |
| --- | --- |
| C=CO[C@@H](/C=C\C(N)=O)CC | 0.0 |
| C=CO[C@@H](/C=C/C(N)=O)CC | 0.0 |